Conformers, calculated (isolated molecules, atoms numbered as in the SMILES, hydrogens last, from a machine-learned potential, ±0.1 kcal/mol):

C#Cc1ccc2ccc(C(C)=O)nc2c1:

conformer,shape,relative energy (kcal/mol)
1,C8-C9-C10-C11 -180°,0.00
2,C8-C9-C10-C11 0°,6.40

C=CC[C@@H]1C[C@H]1/C=C/c1ccc([N+](=O)[O-])cc1:

conformer,shape,relative energy (kcal/mol)
1,C1-C2-C3-C4 -5°; C2-C3-C4-C5 151°; C5-C6-C7-C8 -152°; C7-C8-C9-C10 -10°; C11-C12-N13-O14 -178°,0.00
2,C1-C2-C3-C4 110°; C2-C3-C4-C5 28°; C5-C6-C7-C8 -148°; C7-C8-C9-C10 167°; C11-C12-N13-O14 -179°,1.12
3,C1-C2-C3-C4 -1°; C2-C3-C4-C5 152°; C5-C6-C7-C8 10°; C7-C8-C9-C10 -4°; C11-C12-N13-O14 0°,1.62
4,C1-C2-C3-C4 3°; C2-C3-C4-C5 -84°; C5-C6-C7-C8 -10°; C7-C8-C9-C10 9°; C11-C12-N13-O14 -179°,2.06
5,C1-C2-C3-C4 118°; C2-C3-C4-C5 -82°; C5-C6-C7-C8 -8°; C7-C8-C9-C10 8°; C11-C12-N13-O14 -180°,2.15

C=CC[C@@H]1C[C@H]1/C=C\c1ccc([N+](=O)[O-])cc1:

conformer,shape,relative energy (kcal/mol)
1,C1-C2-C3-C4 -2°; C2-C3-C4-C5 154°; C5-C6-C7-C8 -154°; C7-C8-C9-C10 142°; C11-C12-N13-O14 178°,0.00
2,C1-C2-C3-C4 -120°; C2-C3-C4-C5 153°; C5-C6-C7-C8 -158°; C7-C8-C9-C10 143°; C11-C12-N13-O14 -2°,0.13
3,C1-C2-C3-C4 -5°; C2-C3-C4-C5 150°; C5-C6-C7-C8 -143°; C7-C8-C9-C10 42°; C11-C12-N13-O14 -179°,0.78
4,C1-C2-C3-C4 118°; C2-C3-C4-C5 155°; C5-C6-C7-C8 -152°; C7-C8-C9-C10 141°; C11-C12-N13-O14 -1°,1.09
5,C1-C2-C3-C4 118°; C2-C3-C4-C5 -81°; C5-C6-C7-C8 -133°; C7-C8-C9-C10 -145°; C11-C12-N13-O14 178°,1.42

CS(=O)(=O)[C@@H]1C[C@@H](C(N)=O)OC1=O:

conformer,shape,relative energy (kcal/mol)
1,C1-S2-C5-C6 177°; C6-C7-C8-N9 124°; C7-C8-N9-H21 2°,0.00
2,C1-S2-C5-C6 -179°; C6-C7-C8-N9 125°; C7-C8-N9-H21 8°,0.81
3,C1-S2-C5-C6 -180°; C6-C7-C8-N9 -114°; C7-C8-N9-H21 -179°,2.64